Calculated positions (Å) and forces (eV/Å, ±0.009), distorted molecules. Atoms in the order of the SMILES, hydrogens last

## CC(C)C[C@H](CC(=O)O)C(=O)O

Energy above the relaxed shape: 1.828 eV

26
positions, forces
C 2.018 -1.208 1.699 3.632 -7.446 -2.044
C 1.130 -1.017 0.584 -1.790 1.931 -0.788
C 1.790 -0.892 -0.786 0.227 -0.078 0.243
C 0.509 0.293 1.067 -1.106 0.753 -0.809
C -0.629 0.882 0.218 -0.078 0.170 0.029
C -1.733 -0.118 -0.073 0.037 -0.012 -0.002
C -2.986 0.554 -0.565 -0.030 -0.005 -0.001
O -3.260 1.716 -0.419 -0.003 -0.009 -0.003
O -3.815 -0.321 -1.167 0.042 0.002 0.012
C -0.161 1.513 -1.071 -0.042 0.003 0.027
O -0.572 1.248 -2.171 0.012 -0.015 -0.009
O 0.777 2.457 -0.859 0.026 0.014 -0.004
H 1.693 -1.614 2.597 -1.058 0.248 1.784
H 2.961 -0.773 1.705 1.162 1.720 0.241
H 2.581 -2.451 1.321 -1.100 2.771 1.024
H 0.341 -1.772 0.517 0.227 -0.064 0.260
H 1.074 -0.669 -1.576 -0.038 -0.012 0.097
H 2.540 -0.099 -0.774 0.001 0.005 -0.014
H 2.293 -1.822 -1.050 0.014 -0.015 0.049
H 1.295 1.046 1.166 -0.009 -0.029 -0.039
H 0.107 0.130 2.070 -0.035 0.001 -0.051
H -1.058 1.711 0.785 -0.045 0.047 -0.008
H -1.427 -0.859 -0.810 -0.006 0.011 0.003
H -1.996 -0.658 0.839 -0.006 0.004 0.004
H -4.594 0.184 -1.431 -0.027 0.012 -0.010
H 0.989 2.825 -1.726 -0.005 -0.005 0.008

## N#CCCC(=O)OO[N+](=O)[O-]

Energy above the relaxed shape: 1.630 eV

15
positions, forces
N 3.056 -1.543 2.705 -1.988 1.462 -0.832
C 2.155 -0.897 2.299 2.228 -1.531 0.773
C 1.053 -0.160 1.715 -2.583 -1.037 0.875
C 1.017 -0.236 0.220 -0.720 -0.869 -1.333
C -0.186 0.455 -0.400 -5.017 3.926 5.937
O -1.138 1.118 0.281 5.312 -3.669 -3.284
O -0.254 0.360 -1.701 2.366 -2.051 -0.584
O -1.200 1.100 -2.234 -2.004 3.139 -1.901
N -2.576 0.358 -2.191 7.989 -4.828 3.715
O -3.397 0.924 -2.638 -6.579 4.794 -3.510
O -2.363 -0.698 -1.710 -1.353 -1.470 0.436
H 0.056 -0.583 2.135 1.658 0.554 -0.649
H 1.032 0.852 2.019 0.279 1.081 0.502
H 0.927 -1.300 -0.081 0.283 0.528 -0.043
H 1.915 0.173 -0.233 0.128 -0.029 -0.104